Torsional profiles of N[C@@H]1CSCS1, calculated (gas phase, the rest relaxed at each angle, atoms numbered as in the SMILES, hydrogens last, ±0.4 kJ/mol)

H7-N1-C2-C3 angle (degrees)	torsional energy (kJ/mol)
0	16
30	11
60	7
90	14
120	21
150	10
180	2
210	2
240	10
270	17
300	13
330	15